Car of single atoms of Br and K, K22Br4, calculated

Start (Å):
K (-10.64, 0.04, 0.06); K (-7.53, -0.02, -0.01); K (-4.36, 0.04, 0.11); K (-1.27, 0.06, 0.13); K (1.85, -0.09, 0.12); K (5.00, 0.07, -0.08); K (8.15, -0.02, -0.02); K (10.69, 0.68, 0.01); K (10.75, 3.77, -0.04); K (8.02, 4.28, 0.12); K (5.11, 4.70, -0.13); K (3.83, 7.48, 0.01); K (1.15, 8.49, 0.01); K (-1.83, 8.51, -0.01); K (-4.60, 7.82, -0.03); K (-6.02, 5.06, -0.13); K (-8.62, 4.25, 0.06); K (-10.67, 3.17, -0.11); Br (-3.41, -3.22, 0.04); Br (-9.41, -3.27, -0.06); Br (-7.81, -5.75, -0.01); Br (-4.92, -5.71, -0.05); K (9.41, -3.16, 0.06); K (3.47, -3.17, 0.13); K (4.97, -5.80, -0.00); K (7.88, -5.72, -0.06)

Relaxed: K22Br4
Energy released: 677 kcal/mol, ±2%

Relaxed positions (Å):
K (-5.06, 0.61, 0.60); K (-3.60, -3.64, 0.64); K (-1.97, 1.72, 3.79); K (-0.94, -2.82, 4.07); K (-0.58, -0.35, 0.48); K (2.58, 1.96, -1.35); K (3.76, 1.37, -5.33); K (6.25, 2.13, 0.81); K (5.91, 4.76, -2.85); K (1.57, 5.77, -3.56); K (-0.85, 2.17, -4.43); K (3.33, 6.08, 0.68); K (2.24, 2.64, 3.17); K (-0.41, 6.16, 3.65); K (-4.68, 4.92, 1.98); K (-0.97, 4.03, -0.22); K (-3.72, -0.96, -3.29); K (-4.59, 3.80, -2.66); Br (0.74, -0.18, 3.83); Br (-5.60, -2.00, -1.04); Br (-1.17, -5.06, 1.98); Br (-3.14, -1.08, 2.60); K (4.80, -1.78, -1.88); K (3.38, -1.31, 2.20); K (1.15, -4.55, -0.09); K (0.72, -1.89, -3.66)

Heated to 2200 K, 1.5 ps at each temperature: K19Br4, K2 and K


Heart of single atoms of H and O, H10O10

Start (Å):
O (0.05, 1.03, -0.00); H (0.39, 1.80, -0.06); H (1.22, 2.36, 0.14); H (2.28, 2.26, -0.05); H (3.00, 1.68, -0.03); H (3.29, 0.83, -0.05); O (2.96, -0.08, -0.09); H (2.38, -1.05, 0.02); O (1.67, -1.69, 0.00); O (0.92, -2.42, -0.05); O (0.27, -2.99, 0.01); H (-0.92, -2.31, -0.03); H (-1.73, -1.56, -0.06); O (-2.39, -0.87, 0.00); O (-2.87, -0.23, 0.04); O (-3.29, 0.93, 0.04); O (-2.94, 1.64, -0.05); O (-2.26, 2.42, 0.06); H (-1.27, 2.32, 0.12); H (-0.49, 1.88, 0.02)

Relaxed: HO3, 2 H2O, O3, 2 H2 (hydrogen), O2 (oxygen) and H
Energy released: 98.5 eV, ±2%

Heated to 2200 K, 1.5 ps at each temperature: 2 H2O (water), O3, 2 H2 (hydrogen), 2 O2, HO and H


Ladder of single atoms of Mg and O, Mg8O9

Start (Å):
O (0.01, -0.07, 0.09); Mg (-0.06, 1.66, -0.04); O (-0.05, 3.24, 0.00); Mg (0.09, 4.97, 0.05); O (-0.03, 6.64, -0.00); O (-0.06, 8.52, 0.06); Mg (-0.08, 10.09, 0.01); Mg (3.54, 0.08, 0.03); O (3.43, 1.70, 0.04); O (3.56, 3.25, -0.05); O (3.54, 4.94, 0.05); Mg (3.49, 6.61, 0.11); Mg (3.56, 8.26, 0.07); Mg (3.47, 9.98, 0.03); O (1.84, 1.89, -0.02); O (1.81, 5.21, -0.06); Mg (1.74, 8.52, -0.03)

Relaxed: Mg8O9
Energy released: 37.1 eV, ±2%

Relaxed positions (Å):
O 0.56 0.54 -1.24
Mg 1.51 1.89 -0.25
O 1.57 3.75 -0.10
Mg 1.15 5.55 0.03
O 0.72 7.38 -0.67
O 0.56 7.27 0.89
Mg -0.18 9.00 0.14
Mg -0.23 -1.10 -0.62
O 4.43 2.54 0.06
O 3.56 1.55 -0.10
O 3.03 5.95 1.02
Mg 3.40 4.22 0.11
Mg 3.05 10.72 0.58
Mg 0.46 11.94 0.36
O 0.45 0.40 0.36
O 3.20 6.08 -0.54
Mg 2.58 7.80 0.34

Heated to 2200 K, 1.5 ps at each temperature: Mg7O9 and Mg


Snake of single atoms of O, O12

Start (Å):
O -0.00 0.04 0.07
O 0.71 1.18 0.07
O 1.88 1.74 -0.01
O 2.87 0.99 -0.07
O 3.67 -0.17 -0.03
O 4.50 -1.37 0.01
O 5.63 -1.84 -0.04
O 6.47 -0.80 -0.03
O 7.27 0.33 0.09
O 8.12 1.44 0.03
O 9.36 1.71 0.04
O 10.25 0.59 0.03

Relaxed: 6 O2 (oxygen)
Energy released: 20.0 eV, ±2%

Relaxed positions (Å):
O -0.73 0.44 0.12
O -1.10 1.58 0.17
O 2.07 2.75 -0.08
O 2.36 1.57 -0.11
O 3.55 -1.23 0.01
O 3.38 -2.43 0.02
O 6.51 -3.11 -0.15
O 6.76 -1.93 -0.16
O 7.91 0.90 0.06
O 7.84 2.10 0.09
O 11.03 2.20 0.09
O 11.17 1.00 0.10


Star of single atoms of B and N, B15N5

Start (Å):
N (-0.46, 4.07, -0.01); B (-0.95, 2.51, -0.01); B (-1.55, 1.03, -0.07); B (-2.07, -0.52, 0.00); B (-2.51, -2.07, -0.02); B (-3.02, -3.67, 0.02); N (-1.45, -3.08, -0.13); N (-0.25, -2.18, -0.06); B (1.18, -1.46, 0.03); N (2.48, -0.39, 0.02); B (3.68, 0.57, 0.06); B (5.06, 1.58, 0.03); N (2.50, 1.78, 0.01); B (0.78, 1.70, -0.02); B (-2.43, 1.70, -0.02); B (-4.11, 1.79, 0.00); B (-3.71, 0.48, -0.01); B (1.47, -3.21, -0.03); B (2.71, -4.09, -0.01); B (2.55, -2.04, -0.02)

Relaxed: B15N5
Energy released: 30.1 eV, ±2%


Stick-man of single atoms of O, O19

Start (Å):
O 1.30 0.03 0.04
O 0.66 1.18 -0.04
O -0.53 1.17 -0.01
O -1.32 -0.04 0.04
O -0.63 -1.06 -0.02
O 0.75 -1.04 0.07
O -0.08 -2.40 0.03
O 0.07 -3.79 -0.02
O -0.08 -4.96 -0.06
O -2.94 -0.71 -0.02
O -1.77 -1.46 -0.04
O 1.69 -1.89 0.06
O 2.94 -1.52 0.04
O -2.04 -8.32 0.04
O -1.46 -7.29 -0.01
O -0.88 -6.47 -0.08
O 0.85 -6.40 0.00
O 1.50 -7.48 -0.08
O 2.12 -8.42 -0.10

Relaxed: 3 O3 and 5 O2 (oxygen)
Energy released: 53.7 eV, ±2%

Relaxed positions (Å):
O (1.44, 0.43, 1.21); O (0.45, 2.62, -1.41); O (0.26, 3.20, -0.36); O (-2.11, 0.97, 0.09); O (-1.36, 0.10, -0.29); O (1.93, 0.24, 0.13); O (0.03, -2.53, -0.21); O (0.36, -3.67, 0.26); O (-0.54, -4.57, 0.26); O (-4.44, -1.30, -0.24); O (-3.59, -2.15, -0.35); O (3.36, -2.79, -0.03); O (4.26, -1.99, -0.00); O (-1.50, -9.68, 0.32); O (-1.75, -8.55, 0.84); O (-1.30, -7.52, 0.23); O (1.54, -6.80, -0.06); O (1.73, -7.94, -0.60); O (1.35, -8.96, 0.05)

Heated to 2200 K, 1.5 ps at each temperature: 8 O2 and 3 O